Calculated conformers (isolated molecules, atoms numbered as in the SMILES, hydrogens last, machine-learned potential, ±0.4 kJ/mol)

C1CCC[C@@H]2C[C@@H]3CSCS[C@@H]3CC[C@@H]2CC1

conformer,shape,ΔE (kJ/mol)
1,C6 on C7 equatorial; C13 on C12 axial,0.0
2,differs in other angles,11.4
3,differs in other angles,12.3
4,differs in other angles,12.4
5,C6 on C7 equatorial; C13 on C12 axial,16.6

C1CCC[C@@H]2C[C@@H]3CSCS[C@@H]3CC[C@H]2CC1

conformer,shape,ΔE (kJ/mol)
1,C6 on C7 axial; C13 on C12 equatorial,0.0
2,differs in other angles,6.4
3,differs in other angles,6.9
4,differs in other angles,7.8
5,differs in other angles,13.5